## Geometry (calculated, isolated molecules, Å, at the energy minimum)

### C[C@@H]1O[C@H]1S(C)(=O)=O, C4H8O3S

Rotational constants (GHz): 3.489, 1.194, 1.124

16
C4H8O3S
O -0.1585 -1.1952 1.8856
H -2.8263 0.8070 -1.7960
C 0.1774 0.0463 -0.3874
H 1.3285 1.1630 2.0358
H -1.2307 0.7758 -2.5578
S 0.8846 -0.8720 0.9596
C -1.2759 0.0497 -0.5481
H 2.3878 -0.1756 2.5724
C -1.9026 0.2392 -1.8918
H -2.1398 -0.7288 -2.3307
C 1.9370 0.3217 1.7169
H 2.7015 0.6235 1.0064
H -1.8396 -0.4914 0.2019
O 1.6869 -1.9027 0.3703
O -0.5754 1.1821 -0.0027
H 0.8450 0.1574 -1.2345

### C[C@@H]1O[C@H]1[S@](C)=O, C4H8O2S

Rotational constants (GHz): 4.713, 1.379, 1.167

15
C4H8O2S
S -0.6500 1.6396 0.0096
H 1.4771 -2.2092 -0.6945
C -0.0318 -0.0352 -0.1919
C 1.2506 -0.3949 0.4037
O 0.0018 -0.7946 1.0044
C -2.3496 1.1319 0.2807
H -2.7021 0.6175 -0.6116
H 1.7584 0.3789 0.9696
H -2.9318 2.0339 0.4490
H 2.6169 -2.0155 0.6437
C 2.0952 -1.4936 -0.1567
H -0.3985 -0.5266 -1.0899
H -2.3859 0.4846 1.1553
O -0.5873 2.2658 -1.3313
H 2.8370 -1.0827 -0.8401

### C[C@@H]1O[C@@H]1c1ccc(C#N)cc1, C10H9NO

Rotational constants (GHz): 2.755, 0.470, 0.454

21
C10H9NO
O -1.8800 1.5921 1.1352
C 0.2913 -0.0702 -2.1169
C 1.5437 0.2613 0.3446
C 2.2468 -0.2992 -0.7094
H -1.6447 -1.6014 2.2878
H 2.0311 0.3985 1.3009
C -1.6074 0.5114 2.0335
C 0.2115 0.6450 0.1854
H 0.0500 1.9396 1.9262
H -1.4323 0.7997 -1.1708
H 3.2752 -0.6054 -0.5860
H -3.1721 -0.9021 1.7481
H -1.7644 0.7791 3.0737
C -2.0900 -0.8482 1.6384
C 2.3403 -1.0474 -3.0403
H -1.8326 -1.0790 0.6080
C -0.4065 0.4833 -1.0524
C 1.6177 -0.4677 -1.9452
N 2.9244 -1.5173 -3.9233
C -0.5188 1.2232 1.3417
H -0.1834 -0.1953 -3.0791

### C[C@@H]1O[C@@H]1c1ccc(F)cc1, C9H9FO

Rotational constants (GHz): 2.849, 0.603, 0.576

20
C9H9FO
O -0.1743 -2.3204 -0.8654
C -1.1213 1.2640 -0.2385
C 0.9973 0.2982 -0.8401
C -0.7115 -2.2372 0.4598
C 0.2607 -2.0494 1.5809
H 2.6237 1.7055 -1.0712
C -0.9967 -1.1996 -0.5446
C 1.5804 1.5613 -0.8333
H 1.5843 -0.5736 -1.0900
H 0.9770 -1.2640 1.3541
H 0.8039 -2.9756 1.7635
H -1.1329 3.4119 0.0120
C -0.5534 2.5313 -0.2212
H -2.1745 1.1500 -0.0168
C -0.3526 0.1395 -0.5384
H -1.5014 -2.9597 0.6401
H -0.2733 -1.7828 2.4931
H -1.9763 -1.2269 -1.0123
F 1.3487 3.8753 -0.5116
C 0.7922 2.6522 -0.5199